Reaction enthalpies from bond strengths (computed, isolated molecules, 298.15 K, bond dissociation enthalpies in kcal/mol, ±0.5 kcal/mol)

C#CCC=C + C → C#CCC(=C)C + [H][H]; broken C-H in C#CCC=C 109.2, C-H in C 104.7; formed C-C in C#CCC(=C)C 100.9, H-H in [H][H] 104.1; ΔH 213.9 - 205.0 = 8.9 kcal/mol

C=CC1CC(CC)CO1 + CCl → CCC + C=CC1CC(Cl)CO1; broken C-C in C=CC1CC(CC)CO1 86.9, C-Cl in CCl 83.6; formed C-C in CCC 89.0, C-Cl in C=CC1CC(Cl)CO1 83.1; ΔH 170.5 - 172.1 = -1.6 kcal/mol